Reaction enthalpies from bond strengths, computed (isolated molecules, 298.15 K, bond dissociation enthalpies in kJ/mol, ±2 kJ/mol)

CN(C)CC(=O)C=CCN + hydrogen bromide, Br → NBr + CC=CC(=O)CN(C)C: ΔH 77 kJ/mol
  broken: N-C in CN(C)CC(=O)C=CCN 283, Br-H in hydrogen bromide, Br 365
  formed: N-Br in NBr 218, C-H in CC=CC(=O)CN(C)C 353